Computed forces (±0.009 eV/Å), one bond to hydrogen stretched or pressed. Atoms in the order of the SMILES, hydrogens last

molecule,bond,relaxed length (Å),length (Å),"force on H, away from its neighbour (eV/Å)",energy above the relaxed shape (eV)
CN(C)CCCC(F)F,C5–H19,1.091,1.309,-3.873,0.520
N[C@@H](Br)Cc1cccs1,C8–H17,1.075,1.399,-4.943,1.073
FC(F)(F)/C=C/C=N/c1cccs1,C11–H18,1.079,1.401,-4.874,1.059
C/N=C(/Cc1ccncc1)C(F)F,C1–H14,1.089,1.308,-3.960,0.534